**Computed enthalpies of isomers of C8H13NO (gas phase, 298.15 K, from a machine-learned potential, ±1.9 kJ/mol)**

isomer	ΔH relative to the lowest isomer listed (kJ/mol)
C=CC/C=C/N[C@H](O)C=C	0
C=C/C=C/N[C@H](C=C)OC	26